# Computed electron affinities of radicals (gas phase, 298.15 K, ±0.6 kcal/mol)

radical: anion, electron affinity (kcal/mol)
C[N]c1cc(C(CCC(F)F)=Nc2ncc(O)nn2)nc(CN)n1: C[N-]c1cc(C(CCC(F)F)=Nc2ncc(O)nn2)nc(CN)n1, 75.4
CNc1cc(C(CCC(F)F)=Nc2ncc([O])nn2)nc(CN)n1: CNc1cc(C(CCC(F)F)=Nc2ncc([O-])nn2)nc(CN)n1, 81.5
CNc1cc(C(CCC(F)F)=Nc2ncc(O)nn2)nc(C[NH])n1: CNc1cc(C(CCC(F)F)=Nc2ncc(O)nn2)nc(C[NH-])n1, 33.8
C[N]c1cc(C(F)CO)c(C(CN)N(C)C)nc1[Si](C)(C)C: C[N-]c1cc(C(F)CO)c(C(CN)N(C)C)nc1[Si](C)(C)C, 54.8
CNc1cc(C(F)C[O])c(C(CN)N(C)C)nc1[Si](C)(C)C: CNc1cc(C(F)C[O-])c(C(CN)N(C)C)nc1[Si](C)(C)C, 63.8
CNc1cc(C(F)CO)c(C(C[NH])N(C)C)nc1[Si](C)(C)C: CNc1cc(C(F)CO)c(C(C[NH-])N(C)C)nc1[Si](C)(C)C, 24.5
C[N]c1cc(C)on1: C[N-]c1cc(C)on1, 41.5
C[N]c1cc(CC=NO)cs1: C[N-]c1cc(CC=NO)cs1, 37.1
CNc1cc(CC=N[O])cs1: CNc1cc(CC=N[O-])cs1, 40.1
C[N]c1cc(Cl)c(C(N)=O)cc1C: C[N-]c1cc(Cl)c(C(N)=O)cc1C, 56.0
CNc1cc(Cl)c(C([NH])=O)cc1C: CNc1cc(Cl)c(C([NH-])=O)cc1C, 65.7
C[N]c1cc(Cl)c(S(C)(=O)=O)c(N)c1NC: C[N-]c1cc(Cl)c(S(C)(=O)=O)c(N)c1NC, 58.9
[CH2]S(=O)(=O)c1c(Cl)cc(NC)c(NC)c1N: [CH2-]S(=O)(=O)c1c(Cl)cc(NC)c(NC)c1N, 54.5
CNc1cc(Cl)c(S(C)(=O)=O)c([NH])c1NC: CNc1cc(Cl)c(S(C)(=O)=O)c([NH-])c1NC, 56.4
C[N]c1c(NC)cc(Cl)c(S(C)(=O)=O)c1N: C[N-]c1c(NC)cc(Cl)c(S(C)(=O)=O)c1N, 40.4
C[N]c1cc(F)c2nc(S(C)(=O)=O)ccc2c1OC(F)(F)F: C[N-]c1cc(F)c2nc(S(C)(=O)=O)ccc2c1OC(F)(F)F, 69.2
[CH2]S(=O)(=O)c1ccc2c(OC(F)(F)F)c(NC)cc(F)c2n1: [CH2-]S(=O)(=O)c1ccc2c(OC(F)(F)F)c(NC)cc(F)c2n1, 58.2
C[N]c1cc(F)cc(NC(=O)c2ccccc2)c1: C[N-]c1cc(F)cc(NC(=O)c2ccccc2)c1, 48.8
CNc1cc(F)cc([N]C(=O)c2ccccc2)c1: CNc1cc(F)cc([N-]C(=O)c2ccccc2)c1, 68.9
C[N]c1cc(F)ns1: C[N-]c1cc(F)ns1, 55.7
C[N]c1cc(N)nn1C(C)(C)C: C[N-]c1cc(N)nn1C(C)(C)C, 35.9
CNc1cc([NH])nn1C(C)(C)C: CNc1cc([NH-])nn1C(C)(C)C, 28.8
C[N]c1cc(O)[nH]c1Cl: C[N-]c1cc(O)[nH]c1Cl, 25.1
CNc1cc([O])[nH]c1Cl: CNc1cc([O-])[nH]c1Cl, 36.4
CNC1=C(Cl)[N]C(O)=C1: CNc1cc(O)[n-]c1Cl, 38.8
C[N]c1cc(OC(C)[Si](C)(C)C)c(NNCCO)c(SC)c1: C[N-]c1cc(OC(C)[Si](C)(C)C)c(NNCCO)c(SC)c1, 45.3
CNc1cc(OC(C)[Si](C)(C)C)c([N]NCCO)c(SC)c1: CNc1cc(OC(C)[Si](C)(C)C)c([N-]NCCO)c(SC)c1, 30.8
CNc1cc(OC(C)[Si](C)(C)C)c(N[N]CCO)c(SC)c1: CNc1cc(OC(C)[Si](C)(C)C)c(N[N-]CCO)c(SC)c1, 23.7
CNc1cc(OC(C)[Si](C)(C)C)c(NNCC[O])c(SC)c1: CNc1cc(OC(C)[Si](C)(C)C)c(NNCC[O-])c(SC)c1, 56.4